Calculated conformers (isolated molecules, atoms numbered as in the SMILES, hydrogens last, ±0.1 kcal/mol)

**O=C(O)N(CO)c1ccc(C(F)(F)F)cc1**

conformer,shape,energy above the lowest (kcal/mol)
1,O1-C2-O3-H17 2°; O1-C2-N4-C5 -3°; C2-N4-C5-O6 -70°; N4-C5-O6-H20 72°; C2-N4-C7-C8 -60°,0.00
2,O1-C2-O3-H17 -2°; O1-C2-N4-C5 -177°; C2-N4-C5-O6 77°; N4-C5-O6-H20 -73°; C2-N4-C7-C8 47°,1.04
3,O1-C2-O3-H17 2°; O1-C2-N4-C5 178°; C2-N4-C5-O6 -78°; N4-C5-O6-H20 74°; C2-N4-C7-C8 -47°,1.05
4,O1-C2-O3-H17 -2°; O1-C2-N4-C5 -177°; C2-N4-C5-O6 72°; N4-C5-O6-H20 -74°; C2-N4-C7-C8 137°,2.76

**C#C[C@H]1C(=O)NC(=O)[C@H]1Cc1ccccc1**

conformer,shape,energy above the lowest (kcal/mol)
1,C7-C9-C10-C11 46°; C9-C10-C11-C12 -91°,0.00
2,C7-C9-C10-C11 -166°; C9-C10-C11-C12 77°,0.12

**C#C[C@H]1C(=O)NC(=O)[C@@H]1Cc1ccccc1**

conformer,shape,energy above the lowest (kcal/mol)
1,C7-C9-C10-C11 -68°; C9-C10-C11-C12 -96°,0.00
2,C7-C9-C10-C11 179°; C9-C10-C11-C12 -75°,1.46
3,C7-C9-C10-C11 178°; C9-C10-C11-C12 -71°,1.65
4,C7-C9-C10-C11 86°; C9-C10-C11-C12 -88°,3.13